Relaxed molecules: calculated positions (Å); atoms in no particular order

atom x y z
C1 -0.460 -0.696 2.371
O2 1.309 -0.888 3.955
O3 0.056 1.438 0.397
C4 0.077 0.124 0.053
C5 -0.399 0.220 -4.840
C6 -0.604 0.405 -3.667
C7 0.678 -0.059 3.118
H8 -1.313 -0.022 2.473
C9 -0.117 -0.886 0.914
C10 -0.814 0.595 -2.234
H11 1.256 0.374 -1.692
H12 -0.849 1.659 -2.004
H13 0.338 -1.133 -1.638
O14 1.016 1.096 2.972
H15 -1.778 0.171 -1.950
H16 -0.049 -1.894 0.535
H17 0.256 1.531 1.343
H18 2.035 -0.384 4.350
C19 0.299 -0.069 -1.411
H20 -0.711 -1.647 2.829
H21 -0.227 0.064 -5.876

Bonds of each atom but hydrogen, with their lengths:
C1: C7 1.503, H8 1.092, C9 1.509, H20 1.085
O2: C7 1.336, H18 0.968
O3: C4 1.358, H17 0.971
C4: O3 1.358, C9 1.341, C19 1.493
C5: C6 1.205, H21 1.062
C6: C5 1.205, C10 1.461
C7: C1 1.503, O2 1.336, O14 1.212
C9: C1 1.509, C4 1.341, H16 1.079
C10: C6 1.461, H12 1.089, H15 1.091, C19 1.535
O14: C7 1.212
C19: C4 1.493, C10 1.535, H11 1.091, H13 1.089

Double bonds: C4=C9, C7=O14
Triple bond: C5#C6

SMILES: C#CCC/C(O)=C/CC(=O)O

Atoms in the order of the SMILES: C5, C6, C10, C19, C4, O3, C9, C1, C7, O14, O2

atom x y z
H1 0.046 -2.550 -0.932
O2 -4.660 -3.012 -0.486
C3 -2.581 -0.689 1.213
C4 -0.687 -2.026 -0.334
C5 2.901 0.317 -0.212
O6 1.137 3.753 0.238
N7 -4.362 -2.099 0.271
H8 -3.333 -0.188 1.800
H9 -2.353 -3.192 -1.069
H10 1.484 4.631 0.073
C11 -1.242 -0.342 1.288
H12 1.678 1.502 1.260
C13 1.581 0.879 0.374
H14 3.299 0.807 -1.099
C15 -2.949 -1.717 0.355
H16 0.662 3.441 -1.759
H17 2.294 2.943 -1.284
H18 2.773 -1.949 -0.201
H19 1.762 -1.124 -1.400
C20 0.731 1.598 -0.659
C21 -2.024 -2.396 -0.420
C22 2.202 -1.046 -0.407
C23 1.250 2.988 -0.957
H24 3.684 0.262 0.543
C25 1.160 -0.601 0.639
H26 0.702 1.026 -1.591
H27 1.515 -0.878 1.634
H28 -0.936 0.457 1.951
H29 -0.298 1.688 -0.308
C30 -0.277 -1.000 0.517
O31 -5.158 -1.483 0.964

Bonds of each atom but hydrogen, with their lengths:
O2: N7 1.223
C3: H8 1.078, C11 1.385, C15 1.389
C4: H1 1.081, C21 1.390, C30 1.395
C5: C13 1.550, H14 1.089, C22 1.544, H24 1.089
O6: H10 0.958, C23 1.423
N7: O2 1.223, C15 1.466, O31 1.222
C11: C3 1.385, H28 1.082, C30 1.400
C13: C5 1.550, H12 1.087, C20 1.519, C25 1.561
C15: C3 1.389, N7 1.466, C21 1.385
C20: C13 1.519, C23 1.513, H26 1.094, H29 1.091
C21: C4 1.390, H9 1.078, C15 1.385
C22: C5 1.544, H18 1.088, H19 1.089, C25 1.542
C23: O6 1.423, H16 1.093, H17 1.095, C20 1.513
C25: C13 1.561, C22 1.542, H27 1.092, C30 1.496
C30: C4 1.395, C11 1.400, C25 1.496
O31: N7 1.222

Double bond: N7=O31
Aromatic bonds: C3:C11, C3:C15, C4:C21, C4:C30, C11:C30, C15:C21

SMILES: O=[N+]([O-])c1ccc([C@H]2CC[C@H]2CCO)cc1

Atoms in the order of the SMILES: O31, N7, O2, C15, C21, C4, C30, C25, C22, C5, C13, C20, C23, O6, C11, C3